Conformers of COC(=O)n1cc(CS[C@H]2N[C@@H]3CCC[C@@H]32)nc1SC(F)(F)F (computed, isolated molecules, atoms numbered as in the SMILES, hydrogens last, ±0.4 kJ/mol)

conformer	shape	relative energy (kJ/mol)
1	C1-O2-C3-O4 0°; O2-C3-N5-C6 -172°; C6-C7-C8-S9 94°; C7-C8-S9-C10 60°; C8-S9-C10-N11 55°	0.0
2	C1-O2-C3-O4 0°; O2-C3-N5-C6 5°; C6-C7-C8-S9 -75°; C7-C8-S9-C10 -62°; C8-S9-C10-N11 -176°	1.9
3	C1-O2-C3-O4 5°; O2-C3-N5-C6 -168°; C6-C7-C8-S9 -105°; C7-C8-S9-C10 58°; C8-S9-C10-N11 58°	4.3
4	C1-O2-C3-O4 0°; O2-C3-N5-C6 7°; C6-C7-C8-S9 34°; C7-C8-S9-C10 69°; C8-S9-C10-N11 61°	5.4
5	C1-O2-C3-O4 0°; O2-C3-N5-C6 11°; C6-C7-C8-S9 -83°; C7-C8-S9-C10 173°; C8-S9-C10-N11 -49°	7.7